Bond lengths and angles (calculated, isolated molecules, atoms numbered as in the SMILES, hydrogens last):

C=CC[SiH2][Si](C)(C)C

| bond | length (Å) |
| --- | --- |
| C1=C2 | 1.334 |
| C2-C3 | 1.494 |
| C3-Si4 | 1.893 |
| Si4-Si5 | 2.338 |
| Si5-C6 | 1.875 |
| Si5-C7 | 1.874 |
| Si5-C8 | 1.872 |

| angle | value (degrees) |
| --- | --- |
| C1-C2-C3 | 125.0 |
| C2-C3-Si4 | 111.7 |
| C3-Si4-Si5 | 112.4 |
| Si4-Si5-C6 | 108.8 |
| Si4-Si5-C7 | 109.0 |
| Si4-Si5-C8 | 110.8 |
| C6-Si5-C7 | 109.5 |
| C6-Si5-C8 | 109.4 |
| C7-Si5-C8 | 109.3 |

NN1CC[C@H](F)C1

| bond | length (Å) |
| --- | --- |
| N1-N2 | 1.418 |
| N2-C3 | 1.460 |
| C3-C4 | 1.519 |
| C4-C5 | 1.529 |
| C5-F6 | 1.396 |
| C5-C7 | 1.528 |
| C7-N2 | 1.461 |

| angle | value (degrees) |
| --- | --- |
| N1-N2-C3 | 115.3 |
| N1-N2-C7 | 109.9 |
| C3-N2-C7 | 104.7 |
| N2-C3-C4 | 101.3 |
| C3-C4-C5 | 103.2 |
| C4-C5-F6 | 109.7 |
| C4-C5-C7 | 105.0 |
| F6-C5-C7 | 109.1 |
| C5-C7-N2 | 104.5 |

OB(O)c1ccc(O)cc1

| bond | length (Å) |
| --- | --- |
| O1-B2 | 1.368 |
| B2-O3 | 1.363 |
| B2-C4 | 1.559 |
| C4:C5 | 1.400 |
| C5:C6 | 1.386 |
| C6:C7 | 1.391 |
| C7-O8 | 1.361 |
| C7:C9 | 1.392 |
| C9:C10 | 1.388 |
| C10:C4 | 1.399 |

| angle | value (degrees) |
| --- | --- |
| O1-B2-O3 | 117.4 |
| O1-B2-C4 | 124.3 |
| O3-B2-C4 | 118.3 |
| B2-C4-C5 | 122.9 |
| B2-C4-C10 | 119.9 |
| C5-C4-C10 | 117.2 |
| C4-C5-C6 | 122.1 |
| C5-C6-C7 | 119.2 |
| C6-C7-O8 | 117.3 |
| C6-C7-C9 | 120.2 |
| O8-C7-C9 | 122.4 |
| C7-C9-C10 | 119.6 |
| C9-C10-C4 | 121.6 |

S=C(Cc1ccccc1)OCc1cccs1

| bond | length (Å) |
| --- | --- |
| S1=C2 | 1.631 |
| C2-C3 | 1.507 |
| C3-C4 | 1.512 |
| C4:C5 | 1.393 |
| C5:C6 | 1.391 |
| C6:C7 | 1.390 |
| C7:C8 | 1.391 |
| C8:C9 | 1.390 |
| C2-O10 | 1.333 |
| O10-C11 | 1.448 |
| C11-C12 | 1.487 |
| C12:C13 | 1.369 |
| C13:C14 | 1.420 |
| C14:C15 | 1.366 |
| C15:S16 | 1.709 |
| C9:C4 | 1.395 |
| S16:C12 | 1.720 |

| angle | value (degrees) |
| --- | --- |
| S1-C2-C3 | 123.9 |
| S1-C2-O10 | 126.8 |
| C3-C2-O10 | 109.3 |
| C2-C3-C4 | 108.0 |
| C3-C4-C5 | 120.2 |
| C3-C4-C9 | 120.5 |
| C5-C4-C9 | 119.2 |
| C4-C5-C6 | 120.5 |
| C5-C6-C7 | 120.1 |
| C6-C7-C8 | 119.7 |
| C7-C8-C9 | 120.1 |
| C8-C9-C4 | 120.4 |
| C2-O10-C11 | 119.2 |
| O10-C11-C12 | 109.5 |

C=CC[C@@H]1CC[C@@H](C(F)(F)F)CC1

| bond | length (Å) |
| --- | --- |
| C1=C2 | 1.332 |
| C2-C3 | 1.496 |
| C3-C4 | 1.530 |
| C4-C5 | 1.525 |
| C5-C6 | 1.524 |
| C6-C7 | 1.527 |
| C7-C8 | 1.508 |
| C8-F9 | 1.341 |
| C8-F10 | 1.341 |
| C8-F11 | 1.341 |
| C7-C12 | 1.527 |
| C12-C13 | 1.524 |
| C13-C4 | 1.525 |

| angle | value (degrees) |
| --- | --- |
| C1-C2-C3 | 124.6 |
| C2-C3-C4 | 113.4 |
| C3-C4-C5 | 110.8 |
| C3-C4-C13 | 111.8 |
| C5-C4-C13 | 109.8 |
| C4-C5-C6 | 112.1 |
| C5-C6-C7 | 110.5 |
| C6-C7-C8 | 111.1 |
| C6-C7-C12 | 111.0 |
| C8-C7-C12 | 111.1 |
| C7-C8-F9 | 111.8 |
| C7-C8-F10 | 112.3 |
| C7-C8-F11 | 111.9 |
| F9-C8-F10 | 106.9 |

CN(/C=C/CCl)C[N+](=O)[O-]

| bond | length (Å) |
| --- | --- |
| C1-N2 | 1.449 |
| N2-C3 | 1.386 |
| C3=C4 | 1.339 |
| C4-C5 | 1.481 |
| C5-Cl6 | 1.807 |
| N2-C7 | 1.398 |
| C7-N8 | 1.544 |
| N8=O9 | 1.217 |
| N8-O10 | 1.219 |

| angle | value (degrees) |
| --- | --- |
| C1-N2-C3 | 118.2 |
| C1-N2-C7 | 118.2 |
| C3-N2-C7 | 118.0 |
| N2-C3-C4 | 126.2 |
| C3-C4-C5 | 121.0 |
| C4-C5-Cl6 | 111.4 |
| N2-C7-N8 | 114.2 |
| C7-N8-O9 | 118.1 |
| C7-N8-O10 | 115.5 |
| O9-N8-O10 | 126.4 |